# Bonds broken and formed (calculated, isolated molecules, 298.15 K, bond dissociation enthalpies in kcal/mol, ±0.6 kcal/mol)

COC(=O)c1cc(S(C)(=O)=O)oc1C + ClCl → Cc1oc(S(C)(=O)=O)cc1C(=O)OCCl + Cl
Broken: C-H in COC(=O)c1cc(S(C)(=O)=O)oc1C 99.5, Cl-Cl in ClCl 57.8
Formed: C-Cl in Cc1oc(S(C)(=O)=O)cc1C(=O)OCCl 80.9, H-Cl in Cl 103.0
ΔH = 157.3 - 183.9 = -26.6 kcal/mol

C=CCc1ccnc(C(=O)O)n1 + Br → O=C(O)c1nccc(Br)n1 + C=CC
Broken: C-C in C=CCc1ccnc(C(=O)O)n1 86.1, Br-H in Br 87.2
Formed: C-Br in O=C(O)c1nccc(Br)n1 76.5, C-H in C=CC 87.4
ΔH = 173.3 - 163.9 = 9.4 kcal/mol